**Reaction enthalpies from bond strengths, computed (gas phase, 298.15 K, bond dissociation enthalpies in kcal/mol, ±0.5 kcal/mol)**

C=CCCCO[N+](=O)[O-] + CCl -> C=CCCC + O=[N+]([O-])OCCl
Broken: C-C in C=CCCCO[N+](=O)[O-] 91.1, C-Cl in CCl 83.6
Formed: C-C in C=CCCC 89.7, C-Cl in O=[N+]([O-])OCCl 82.1
ΔH = 174.7 - 171.8 = 2.9 kcal/mol

CC(=O)OCCO[N+](=O)[O-] + [H][H] -> CC=O + O=[N+]([O-])OCCO
Broken: C-O in CC(=O)OCCO[N+](=O)[O-] 101.3, H-H in [H][H] 104.1
Formed: C-H in CC=O 89.1, O-H in O=[N+]([O-])OCCO 107.3
ΔH = 205.4 - 196.4 = 9.0 kcal/mol